Distorted molecules: calculated positions (Å) and forces (eV/Å, ±0.009); atoms in the order of the SMILES, hydrogens last

C/N=C(/COC(C)=O)[N+](=O)[O-]

Energy above the relaxed shape: 6.744 eV

19
positions, forces
C -1.534 -0.454 -3.199 -0.830 -10.008 3.968
N -1.145 0.196 -2.137 6.111 5.699 8.634
C -0.285 -0.060 -1.053 -2.072 -0.349 -5.582
C 0.490 0.853 -0.104 -3.244 4.385 -7.288
O 0.334 0.648 1.130 -8.503 -8.609 -1.493
C 1.015 0.953 2.028 7.562 8.889 7.045
C 0.680 0.406 3.450 -5.719 -1.323 -5.656
O 1.720 2.015 1.740 -0.368 -3.217 2.573
N 0.239 -1.438 -0.977 1.145 -1.086 1.275
O 1.459 -1.653 -0.911 -0.758 0.919 -0.515
O -0.588 -2.305 -0.794 -0.862 -0.490 -0.351
H -0.814 -1.594 -3.130 -2.238 2.090 -0.734
H -2.588 -0.765 -2.847 1.099 0.064 -1.402
H -1.434 -0.308 -4.169 0.408 2.535 -4.080
H 1.397 1.249 -0.412 2.768 -0.979 -0.588
H 0.046 1.840 -0.375 -0.750 -0.132 0.295
H 1.074 0.939 4.153 3.259 2.497 4.044
H 0.704 -0.688 3.447 0.163 0.456 0.451
H -0.510 0.772 3.584 2.831 -1.338 -0.598

c1cc(C2CCC2)[nH]n1

Energy above the relaxed shape: 0.787 eV

19
positions, forces
C 1.809 1.807 1.726 -1.203 0.318 -0.246
C 1.529 0.670 0.945 -0.834 0.230 -0.153
C 0.209 0.815 0.561 -1.563 1.448 0.296
C -0.682 -0.031 -0.266 0.081 -0.180 -0.065
C -0.205 -0.487 -1.669 -0.004 -0.005 0.000
C -0.909 -1.838 -1.420 -0.011 0.009 -0.015
C -0.849 -1.531 0.091 -0.008 0.005 -0.018
N -0.307 2.032 1.106 12.469 -5.975 0.885
N 0.755 2.609 1.830 -1.313 0.531 -0.152
H 2.730 2.077 2.213 -0.054 0.074 0.031
H 2.191 -0.141 0.696 -0.073 -0.017 -0.038
H -1.666 0.436 -0.348 0.032 -0.013 0.003
H 0.879 -0.599 -1.675 -0.009 -0.005 -0.005
H -0.509 0.112 -2.524 0.001 -0.003 -0.003
H -0.419 -2.739 -1.777 0.004 -0.022 -0.006
H -1.934 -1.820 -1.785 0.008 -0.004 0.003
H -1.695 -1.810 0.714 -0.004 -0.006 0.011
H 0.069 -1.912 0.537 -0.001 -0.003 -0.001
H -1.105 2.401 1.041 -7.521 3.622 -0.524